Proton affinities (computed, gas phase, 298.15 K, from a machine-learned potential, ±0.6 kcal/mol):

C(#CC1CCCCCN1)c1ccccc1:

ion formed: atom, proton affinity (kcal/mol)
- C(#CC1CCCCC[NH2+]1)c1ccccc1: N, 230.6

C=CCC(O)C=CC(=O)c1ccc(C)cc1:

- C=CCC(O)C=CC(=[OH+])c1ccc(C)cc1: O, 224.6

(4-aminophenyl)cyclohexane (Nc1ccc(C2CCCCC2)cc1):

- [NH3+]c1ccc(C2CCCCC2)cc1: N, 214.1

C=CC1CCCN1:

- C=CC1CCC[NH2+]1: N, 228.3